Computed enthalpies of homolysis of CNc1cnc(C)[nH]1 (gas phase, 298.15 K, machine-learned potential, ±1.9 kJ/mol)

bond: radicals formed | enthalpy of homolysis (kJ/mol)
C-N: [CH3] (methyl radical) + Cc1ncc([NH])[nH]1 | 250.2
C-N: C[NH] + Cc1nc[c][nH]1 | 438.1
C-C: CNc1cn[c][nH]1 + [CH3] (methyl radical) | 455.6
C-H: [CH2]Nc1cnc(C)[nH]1 + [H] (hydrogen atom) | 388.8
N-H: C[N]c1cnc(C)[nH]1 + [H] (hydrogen atom) | 323.0
C-H: CNc1[c]nc(C)[nH]1 + [H] (hydrogen atom) | 492.1
C-H: [CH2]c1ncc(NC)[nH]1 + [H] (hydrogen atom) | 368.1
N-H: CNC1=CN=C(C)[N]1 + [H] (hydrogen atom) | 318.1